Calculated positions (Å), a relaxed molecule. Atoms in no particular order

{"atoms": ["H", "C", "H", "H", "H", "H", "H", "C", "H", "C", "H", "C", "C", "H", "H", "C", "C", "C", "C", "C", "C", "C", "C", "H", "H", "H", "S", "H", "C", "H", "C", "H", "H", "H"],
 "positions": [[0.985, 0.42, 5.347], [-0.384, -0.73, 0.906], [2.3, 0.875, 4.256], [2.458, -0.782, -5.624], [-2.976, 0.136, 1.324], [0.89, 0.709, -1.042], [1.626, 2.552, 2.719], [0.338, 1.035, 3.401], [-0.829, -2.985, -2.361], [-0.272, -2.079, -2.565], [0.83, -0.908, -6.28], [0.638, 2.114, 2.672], [0.189, -1.828, -3.853], [1.458, -0.669, 4.053], [-3.738, 1.796, 1.626], [-2.987, 1.063, 1.88], [-2.112, 1.307, 2.852], [-0.033, -1.18, -1.522], [1.139, 0.231, -3.104], [1.437, -0.411, -5.525], [-1.027, 0.389, 3.342], [0.686, -0.015, -1.819], [0.904, -0.671, -4.145], [-2.156, 2.255, 3.38], [0.156, 0.209, 0.881], [1.451, 0.654, -5.747], [-0.943, -1.221, 2.485], [-0.089, 2.581, 2.023], [-0.55, -1.489, -0.187], [-0.015, -2.543, -4.64], [1.333, 0.382, 4.313], [-1.282, 0.075, 4.36], [-1.105, -2.416, -0.1], [1.688, 1.142, -3.308]]}

Bonds of each atom but hydrogen, with their lengths:
C2: H25 1.083, S27 1.746, C29 1.341
C8: C12 1.336, C21 1.511, C31 1.499
C10: H9 1.083, C13 1.391, C18 1.398
C12: H7 1.082, C8 1.336, H28 1.081
C13: C10 1.391, C23 1.391, H30 1.083
C16: H5 1.081, H15 1.080, C17 1.330
C17: C16 1.330, C21 1.503, H24 1.086
C18: C10 1.398, C22 1.401, C29 1.465
C19: C22 1.385, C23 1.397, H34 1.083
C20: H4 1.091, H11 1.089, C23 1.502, H26 1.088
C21: C8 1.511, C17 1.503, S27 1.826, H32 1.095
C22: H6 1.081, C18 1.401, C19 1.385
C23: C13 1.391, C19 1.397, C20 1.502
S27: C2 1.746, C21 1.826
C29: C2 1.341, C18 1.465, H33 1.084
C31: H1 1.092, H3 1.087, C8 1.499, H14 1.090

Double bonds: C2=C29, C8=C12, C16=C17
Aromatic bonds: C10:C13, C10:C18, C13:C23, C18:C22, C19:C22, C19:C23

SMILES: C=C[C@@H](S/C=C/c1ccc(C)cc1)C(=C)C

Atoms in the order of the SMILES: C16, C17, C21, S27, C2, C29, C18, C22, C19, C23, C20, C13, C10, C8, C12, C31